Distorted molecules, computed positions (bohr) and forces (hartree/bohr, ±0.00018). Atoms in the order of the SMILES, hydrogens last

## C[C@@H](O)C1CC1

Energy above the relaxed shape: 0.2673 hartree

atom,x (bohr),y (bohr),z (bohr),Fx (hartree/bohr),Fy (hartree/bohr),Fz (hartree/bohr)
C1,1.509,1.284,-3.091,-0.1471,0.0372,-0.1182
C2,-0.299,0.376,-1.357,-0.1742,0.0187,-0.2358
O3,-1.477,-2.194,-2.851,0.2745,0.1898,-0.2267
C4,0.536,-0.485,0.629,0.1194,-0.1561,0.3559
C5,0.653,1.058,3.194,-0.1464,0.0003,-0.1094
C6,-1.345,-1.308,3.001,0.0501,0.0839,-0.0510
H7,0.088,1.845,-5.179,0.0569,-0.0079,0.0641
H8,2.428,2.606,-2.240,0.0505,0.1061,0.0404
H9,2.806,0.128,-3.579,0.0801,-0.0947,-0.0380
H10,-2.076,1.550,-1.301,0.0217,-0.0066,0.0074
H11,-2.470,-2.772,-1.950,-0.2566,-0.1470,0.2394
H12,2.213,-1.882,0.924,-0.0293,0.0245,-0.0308
H13,-0.442,2.742,2.596,0.0144,0.0009,0.0220
H14,2.275,1.356,4.071,0.0657,-0.0011,0.0473
H15,-0.647,-2.470,4.344,0.0122,-0.0561,0.0276
H16,-3.369,-1.042,2.752,0.0080,0.0082,0.0060

Bond to hydrogen, length, relaxed length, force on H away from its neighbour:
C1–H7 2.587 2.055 -0.0847
C1–H8 1.821 2.056 0.1214
C1–H9 1.805 2.058 0.1285
C2–H10 2.131 2.076 -0.0215
O3–H11 1.460 1.813 0.3804
C4–H12 2.202 2.046 -0.0420
C5–H13 2.096 2.041 -0.0131
C5–H14 1.868 2.036 0.0791
C6–H15 1.908 2.040 0.0581
C6–H16 2.057 2.043 -0.0075

## CC#C/C=C\C(C)C

Energy above the relaxed shape: 0.0677 hartree

atom,x (bohr),y (bohr),z (bohr),Fx (hartree/bohr),Fy (hartree/bohr),Fz (hartree/bohr)
C1,-0.646,0.948,7.186,-0.0506,-0.1109,-0.0085
C2,0.187,-0.504,4.967,0.0216,0.0038,-0.0512
C3,0.954,-1.323,2.899,-0.0157,0.0165,0.0823
C4,2.118,-2.543,0.899,-0.0637,0.0687,-0.0928
C5,1.455,-1.744,-1.570,0.0117,-0.0097,0.0532
C6,-0.439,0.402,-2.263,0.0745,-0.0427,-0.0224
C7,1.157,2.272,-3.893,-0.0301,0.0766,0.1022
C8,-2.399,-0.827,-3.873,-0.0932,0.0525,0.0367
H9,-1.820,-0.681,8.255,0.0246,0.0432,-0.0100
H10,0.792,1.569,8.278,0.0460,0.0181,0.0349
H11,-1.923,2.347,6.759,-0.0275,0.0338,-0.0128
H12,3.342,-3.984,1.011,0.0433,-0.0496,0.0143
H13,2.455,-2.774,-3.043,-0.0059,0.0054,-0.0061
H14,-1.026,1.221,-0.495,-0.0108,0.0055,-0.0001
H15,-0.104,4.027,-4.238,0.0207,-0.0290,-0.0064
H16,1.989,1.556,-5.459,0.0195,-0.0243,-0.0500
H17,2.718,3.096,-2.551,-0.0242,-0.0168,-0.0276
H18,-3.772,0.906,-4.348,0.0226,-0.0373,0.0011
H19,-3.710,-2.086,-2.694,0.0237,0.0096,-0.0215
H20,-1.858,-1.597,-5.626,0.0133,-0.0134,-0.0153

Bond to hydrogen, length, relaxed length, force on H away from its neighbour:
C1–H9 2.275 2.057 -0.0483
C1–H10 1.909 2.056 0.0605
C1–H11 1.942 2.056 0.0453
C4–H12 1.894 2.047 0.0666
C5–H13 2.057 2.052 -0.0012
C6–H14 2.035 2.062 0.0052
C7–H15 2.188 2.060 -0.0342
C7–H16 1.912 2.062 0.0585
C7–H17 2.217 2.059 -0.0400
C8–H18 2.261 2.061 -0.0425
C8–H19 2.167 2.058 -0.0316
C8–H20 1.990 2.065 0.0223

## O=C1N[C@@H]([SiH3])[C@@H]1[SiH3]

Energy above the relaxed shape: 0.0875 hartree

atom,x (bohr),y (bohr),z (bohr),Fx (hartree/bohr),Fy (hartree/bohr),Fz (hartree/bohr)
O1,1.264,-1.676,4.970,-0.0237,0.0504,-0.0990
C2,0.767,-0.492,2.804,0.0363,-0.1232,0.1407
N3,0.820,1.881,2.365,-0.0027,0.1041,-0.0726
C4,0.034,1.447,-0.599,-0.0122,-0.0576,0.1100
Si5,2.184,2.249,-2.835,0.1024,0.0464,-0.0459
C6,0.003,-1.471,0.288,-0.0218,-0.0010,-0.0149
Si7,-3.266,-3.340,0.306,0.0111,0.0990,0.0408
H8,1.449,3.596,3.198,-0.0120,-0.0430,-0.0073
H9,-1.773,2.034,-0.836,-0.0558,0.0243,-0.0063
H10,1.726,1.652,-5.481,-0.0092,-0.0079,-0.0042
H11,2.592,5.107,-2.818,-0.0042,-0.0131,0.0006
H12,4.808,1.166,-2.107,-0.0210,0.0044,-0.0051
H13,1.482,-2.511,-0.696,0.0016,-0.0042,0.0057
H14,-3.009,-5.588,1.592,0.0020,-0.0390,0.0118
H15,-5.044,-1.373,1.989,0.0223,-0.0296,-0.0221
H16,-4.136,-3.048,-2.165,-0.0130,-0.0099,-0.0321

Bond to hydrogen, length, relaxed length, force on H away from its neighbour:
N3–H8 2.008 1.901 -0.0435
C4–H9 1.915 2.067 0.0609
Si5–H10 2.751 2.788 0.0073
Si5–H11 2.887 2.791 -0.0136
Si5–H12 2.931 2.787 -0.0217
C6–H13 2.058 2.061 0.0005
Si7–H14 2.603 2.781 0.0397
Si7–H15 3.141 2.789 -0.0430
Si7–H16 2.636 2.792 0.0333

## C=C[C@@H](O)OC(=O)CS(C)(=O)=O

Energy above the relaxed shape: 0.2488 hartree

atom,x (bohr),y (bohr),z (bohr),Fx (hartree/bohr),Fy (hartree/bohr),Fz (hartree/bohr)
C1,-6.367,4.722,0.633,-0.0362,0.0263,-0.2560
C2,-4.898,3.010,0.947,0.1227,-0.1083,0.1835
C3,-3.237,1.318,-0.472,-0.0252,0.0231,-0.0524
O4,-3.786,2.105,-3.070,-0.0013,0.0434,0.0620
O5,-0.520,1.718,0.246,-0.0684,-0.0507,-0.0301
C6,0.884,-0.206,-0.977,0.1078,0.2412,0.2030
O7,0.437,-1.507,-2.474,-0.0878,-0.1849,-0.1983
C8,3.567,0.436,-0.027,-0.0944,-0.0373,0.0913
S9,4.159,-2.330,2.021,-0.2890,-0.1148,-0.0641
C10,4.555,-5.005,-0.329,0.0412,-0.0005,0.0283
O11,1.998,-3.163,3.824,0.0751,0.0440,-0.0620
O12,6.504,-1.984,2.641,0.2586,0.0457,0.1051
H13,-7.232,5.911,1.600,-0.0747,0.0961,0.0948
H14,-6.489,4.837,-1.700,-0.0153,0.0179,0.0541
H15,-4.716,3.030,3.239,0.0162,-0.0266,-0.0447
H16,-4.102,-0.589,-0.455,0.0294,0.0002,0.0153
H17,-3.200,0.946,-4.174,0.0257,-0.0511,-0.0428
H18,3.423,1.834,1.539,0.0170,0.0041,-0.0279
H19,4.905,-0.011,-1.277,0.0582,0.0079,-0.0500
H20,2.905,-5.495,-1.354,-0.0108,0.0018,-0.0151
H21,6.428,-4.672,-1.420,-0.0400,0.0023,0.0114
H22,5.058,-6.682,0.891,-0.0089,0.0202,-0.0053

Bond to hydrogen, length, relaxed length, force on H away from its neighbour:
C1–H13 1.760 2.040 0.1537
C1–H14 2.339 2.040 -0.0523
C2–H15 2.299 2.045 -0.0435
C3–H16 2.094 2.064 -0.0122
O4–H17 1.705 1.819 0.0713
C8–H18 2.104 2.054 -0.0192
C8–H19 1.885 2.056 0.0726
C10–H20 2.003 2.050 0.0162
C10–H21 2.193 2.052 -0.0395
C10–H22 2.134 2.056 -0.0210

## CC(=O)O/C=C\[C@@H](O)[N+](=O)[O-]

Energy above the relaxed shape: 0.0380 hartree

atom,x (bohr),y (bohr),z (bohr),Fx (hartree/bohr),Fy (hartree/bohr),Fz (hartree/bohr)
C1,-4.825,-1.256,-3.595,-0.0004,0.0002,-0.0002
C2,-2.087,-1.934,-3.505,0.0005,-0.0002,0.0003
O3,-0.936,-3.160,-5.016,-0.0003,0.0002,0.0000
O4,-1.004,-0.926,-1.372,-0.0008,-0.0001,-0.0003
C5,1.525,-1.368,-1.024,0.0012,-0.0003,-0.0004
C6,2.695,-0.490,1.017,0.0000,-0.0001,0.0003
C7,1.397,0.959,3.061,0.0058,-0.0085,0.0074
O8,1.886,0.094,5.470,-0.0007,-0.0036,0.0015
N9,2.321,3.693,2.848,0.1338,-0.1824,0.1818
O10,1.347,4.907,1.563,-0.1607,0.1971,-0.2101
O11,4.177,4.244,4.107,0.0237,-0.0039,0.0206
H12,-5.021,0.791,-3.611,0.0000,-0.0002,-0.0001
H13,-5.764,-1.961,-1.909,0.0000,0.0000,0.0001
H14,-5.674,-2.068,-5.272,0.0001,0.0000,-0.0001
H15,2.433,-2.452,-2.492,-0.0002,0.0000,-0.0001
H16,4.692,-0.859,1.243,-0.0006,0.0000,0.0000
H17,-0.627,1.056,2.774,-0.0007,0.0004,0.0000
H18,3.600,0.563,5.884,-0.0006,0.0014,-0.0007

Bond to hydrogen, length, relaxed length, force on H away from its neighbour:
C1–H12 2.056 2.056 -0.0002
C1–H13 2.055 2.055 0.0001
C1–H14 2.048 2.048 0.0000
C5–H15 2.038 2.038 0.0000
C6–H16 2.043 2.043 -0.0006
C7–H17 2.047 2.047 0.0007
O8–H18 1.825 1.825 -0.0004

## N/C=C/[C@@H]1C[C@H]1C(F)(F)F

Energy above the relaxed shape: 0.0538 hartree

atom,x (bohr),y (bohr),z (bohr),Fx (hartree/bohr),Fy (hartree/bohr),Fz (hartree/bohr)
N1,2.140,1.904,5.824,-0.0008,0.0005,-0.0001
C2,0.681,1.670,3.645,-0.0003,-0.0003,0.0006
C3,1.569,1.290,1.312,0.0012,-0.0011,0.0000
C4,-0.060,0.839,-0.918,-0.0010,0.0021,0.0003
C5,-2.622,-0.349,-0.683,-0.0002,0.0017,0.0003
C6,-0.485,-1.831,-1.818,-0.0090,0.0166,-0.0100
C7,-0.489,-2.381,-4.572,-0.0086,0.0117,-0.0304
F8,1.861,-2.726,-5.459,-0.0263,0.0147,-0.0026
F9,-1.783,-4.493,-5.108,0.0039,0.0292,-0.0056
F10,-1.838,0.048,-6.335,0.0394,-0.0707,0.0519
H11,1.392,3.045,7.149,0.0003,-0.0004,-0.0004
H12,3.970,2.319,5.504,0.0002,0.0001,0.0001
H13,-1.337,1.696,3.985,0.0001,0.0001,0.0001
H14,3.596,1.296,0.992,-0.0005,0.0001,0.0001
H15,0.107,2.206,-2.432,-0.0004,-0.0011,-0.0005
H16,-3.259,-0.946,1.158,0.0005,-0.0006,0.0006
H17,-4.081,0.306,-1.945,0.0006,-0.0002,-0.0009
H18,0.330,-3.333,-0.705,0.0008,-0.0025,-0.0032

Bond to hydrogen, length, relaxed length, force on H away from its neighbour:
N1–H11 1.902 1.902 -0.0006
N1–H12 1.904 1.904 0.0002
C2–H13 2.047 2.047 -0.0001
C3–H14 2.052 2.052 -0.0005
C4–H15 2.047 2.047 -0.0004
C5–H16 2.038 2.038 0.0006
C5–H17 2.037 2.037 0.0001
C6–H18 2.039 2.039 0.0004